Bonds broken and formed, calculated (gas phase, 298.15 K, bond dissociation enthalpies in kJ/mol, ±2 kJ/mol)

C=Cc1ccc([N+](=O)[O-])cc1 + Br -> O=[N+]([O-])c1ccc(Br)cc1 + C=C: ΔH 48.5 kJ/mol
  broken: C-C in C=Cc1ccc([N+](=O)[O-])cc1 488.0, Br-H in Br 364.7
  formed: C-Br in O=[N+]([O-])c1ccc(Br)cc1 342.1, C-H in C=C 462.1